Bond strengths (calculated, isolated molecules, 298.15 K, machine-learned potential, ±0.5 kcal/mol)

FC(F)(F)Cc1cncnc1S

bond	radicals formed	bond dissociation enthalpy (kcal/mol)
C-S	FC(F)(F)Cc1[c]ncnc1 + [SH]	85.1
C-C	F[C](F)F + [CH2]c1cncnc1S	87.2
S-H	FC(F)(F)Cc1cncnc1[S] + [H]	88.9
C-H	FC(F)(F)[CH]c1cncnc1S + [H]	92.1
C-C	[CH2]C(F)(F)F + Sc1[c]cncn1	106.4
C-H	FC(F)(F)Cc1[c]ncnc1S + [H]	107.3
C-H	FC(F)(F)Cc1cn[c]nc1S + [H]	109.3
C-F	[F] + F[C](F)Cc1cncnc1S	126.9

FC(F)(F)Cc1ncns1

bond	radicals formed	bond dissociation enthalpy (kcal/mol)
C-C	F[C](F)F + [CH2]c1ncns1	86.6
C-H	FC(F)(F)[CH]c1ncns1 + [H]	91.8
C-C	[CH2]C(F)(F)F + [c]1ncns1	105.3
C-H	FC(F)(F)Cc1n[c]ns1 + [H]	113.9
C-F	[F] + F[C](F)Cc1ncns1	127.1

FC(F)(F)N1CC2CCCCC21

bond	radicals formed	bond dissociation enthalpy (kcal/mol)
C-H	FC(F)(F)N1CC2CCCC[C]21 + [H]	96.3
C-H	FC(F)(F)N1CC2[CH]CCCC21 + [H]	97.3
C-H	FC(F)(F)N1CC2CC[CH]CC21 + [H]	98.0
C-H	FC(F)(F)N1CC2C[CH]CCC21 + [H]	98.0
C-H	FC(F)(F)N1CC2CCC[CH]C21 + [H]	98.1
C-H	FC(F)(F)N1[CH]C2CCCCC21 + [H]	98.5
C-N	F[C](F)F + C1CCC2[N]CC2C1	98.9
C-H	FC(F)(F)N1C[C]2CCCCC21 + [H]	101.4
C-F	[F] + F[C](F)N1CC2CCCCC21	125.7